A relaxed molecule: computed positions (bohr); atoms in the order of the SMILES, hydrogens last

**C[Si](C)(C)c1cccc(/C=C/C#N)c1**

Double bond: C10=C11
Triple bond: C12#N13
Aromatic bonds: C5:C6, C5:C14, C6:C7, C7:C8, C8:C9, C9:C14

C1: at (3.613, 1.145, -3.529)
Si2: at (0.488, 2.597, -2.775)
C3: at (0.908, 5.958, -1.785)
C4: at (-1.640, 2.443, -5.585)
C5: at (-1.026, 0.806, -0.113)
C6: at (-3.439, 1.496, 0.753)
C7: at (-4.604, 0.200, 2.711)
C8: at (-3.379, -1.825, 3.850)
C9: at (-0.979, -2.565, 3.044)
C10: at (0.225, -4.709, 4.301)
C11: at (2.540, -5.630, 3.812)
C12: at (3.515, -7.748, 5.167)
N13: at (4.335, -9.465, 6.251)
C14: at (0.165, -1.228, 1.064)
H15: at (4.908, 1.252, -1.929)
H16: at (4.492, 2.137, -5.109)
H17: at (3.418, -0.835, -4.071)
H18: at (-0.892, 6.800, -1.235)
H19: at (2.185, 6.102, -0.176)
H20: at (1.687, 7.090, -3.323)
H21: at (-0.846, 3.496, -7.171)
H22: at (-3.490, 3.249, -5.160)
H23: at (-1.929, 0.495, -6.190)
H24: at (-4.423, 3.066, -0.119)
H25: at (-6.461, 0.759, 3.355)
H26: at (-4.281, -2.844, 5.379)
H27: at (-0.880, -5.623, 5.764)
H28: at (3.766, -4.825, 2.394)
H29: at (2.022, -1.794, 0.423)